# Enthalpies of isomers, calculated (isolated molecules, 298.15 K)

## C8H13F (±0.19 kcal/mol)

isomer: enthalpy above the lowest of these (kcal/mol)
- FC[C@@H]1CC[C@@H]1C1CC1: 1.4
- FC[C@@H]1CC[C@H]1C1CC1: 0.0

## C9H11N3O (±0.6 kcal/mol)

- O=Cc1nnc2c(n1)CCCCC2: 35.5
- NC(=O)c1nccc(C2CCC2)n1: 12.8
- N#C[C@@](O)(CN)c1ccc(N)cc1: 12.1
- NC(=O)c1ccnc(C2CCC2)n1: 9.0
- C=C(C)c1ccnc(NC(C)=O)n1: 1.4
- C=C(C)c1nccc(NC(C)=O)n1: 0.0

## C12H10N2O3 (±0.3 kcal/mol)

- O=C(O)c1cc2ccncc2cc1C/C=N/O: 0.2
- O=C(O)c1cc2ccncc2cc1C/C=N\O: 0.0

## C14H24N4O3 (±0.9 kcal/mol)

- CN(c1nc([N+](=O)[O-])no1)C1(C(C)(C)C)CCCCCC1: 57.8
- OC[C@@]1(NO)CC[C@H]2NCCC[C@]2(CNc2ccon2)C1: 24.6
- CO[C@@H]1C[C@@H]2[C@@H](CCO[C@@H]2C(C)(C)COc2c[nH]nn2)N1: 2.5
- C[C@@](CCC[C@@H]1CC[C@@H]2OCC[C@H]12)(NN)Oc1nnco1: 0.0

## C11H13Cl2N3O2S (±0.3 kcal/mol)

- C[C@@H]1[C@@H](Cl)[C@@H](Cl)SC[C@@]1(O)NC(=O)c1ccncn1: 1.9
- C[C@@H]1[C@H](Cl)[C@@H](Cl)SC[C@@]1(O)NC(=O)c1ccncn1: 1.7
- C[C@@H]1[C@@H](Cl)[C@H](Cl)SC[C@]1(O)NC(=O)c1ccncn1: 1.5
- C[C@@H]1[C@@H](Cl)[C@@H](Cl)SC[C@]1(O)NC(=O)c1ccncn1: 0.0

## C8H12O3 (±0.2 kcal/mol)

- C[C@@H]1C[C@@H](C(=O)O)CCC1=O: 1.7
- C[C@@H]1C[C@H](C(=O)O)CCC1=O: 0.0

## C10H19F3N2O (±0.3 kcal/mol)

- CN(C)[C@@H]1[C@H](OC(F)(F)F)CC[C@@H]1N(C)C: 3.5
- CN(C)[C@H]1[C@@H](OC(F)(F)F)CC[C@@H]1N(C)C: 2.2
- CN(C)[C@@H]1[C@@H](OC(F)(F)F)CC[C@@H]1N(C)C: 1.5
- CN(C)[C@@H]1[C@@H](OC(F)(F)F)CC[C@H]1N(C)C: 0.0

## C13H20N6O2S (±0.9 kcal/mol)

- CN(c1nnn(CN)n1)S(=O)(=O)c1ccccc1C(C)(C)C: 52.9
- CCN(c1cc(OC)ncc1S)[C@@](C)(CO)Nc1cnn[nH]1: 51.0
- O=C(OC1CCSCC1)[C@@H]1CCN[C@@H](/C=N/c2nn[nH]n2)C1: 37.1
- Cc1cc(CNN)ccc1CCCc1nnc(S(N)(=O)=O)[nH]1: 33.9
- CN[C@@H]1C[C@@](N)(S(=O)(=O)c2nc(C(C)C)n[nH]2)c2c[nH]cc21: 30.0
- CCN1CSCC[C@@H]1NC(=O)Nc1ccc(NC(C)=O)nn1: 0.0